## Conformers (calculated, gas phase, atoms numbered as in the SMILES, hydrogens last, ±0.004 eV)

### C=C[C@H]1C[C@@H](C(C)C)CCC1=O

conformer,shape,ΔE (eV)
1,C1-C2-C3-C4 109°; C4-C5-C6-C7 57°,0.000
2,C1-C2-C3-C4 109°; C4-C5-C6-C7 -57°,0.001
3,C1-C2-C3-C4 6°; C4-C5-C6-C7 -168°,0.016
4,C1-C2-C3-C4 6°; C4-C5-C6-C7 -57°,0.019
5,C1-C2-C3-C4 -106°; C4-C5-C6-C7 -165°,0.109

### C=C[C@H]1C[C@H](C(F)(F)F)CCC1=O

conformer,shape,ΔE (eV)
1,C1-C2-C3-C4 6°; C4-C5-C6-F7 59°,0.000
2,C1-C2-C3-C4 -143°; C4-C5-C6-F7 179°,0.002
3,C1-C2-C3-C4 125°; C4-C5-C6-F7 179°,0.017
4,C1-C2-C3-C4 108°; C4-C5-C6-F7 57°,0.040
5,C1-C2-C3-C4 12°; C4-C5-C6-F7 -67°,0.101

### C=C[C@H]1C[C@@H](C(F)(F)F)CCC1=O

conformer,shape,ΔE (eV)
1,C1-C2-C3-C4 111°; C4-C5-C6-F7 -178°,0.000
2,C1-C2-C3-C4 5°; C4-C5-C6-F7 -59°,0.011
3,C1-C2-C3-C4 2°; C4-C5-C6-F7 -172°,0.125
4,C1-C2-C3-C4 111°; C4-C5-C6-F7 -53°,0.140
5,C1-C2-C3-C4 -139°; C4-C5-C6-F7 -62°,0.170

### C=C[C@H]1C[C@H](C)CCC1=O

conformer,shape,ΔE (eV)
1,C1-C2-C3-C4 -143°,0.000
2,C1-C2-C3-C4 126°,0.001
3,C1-C2-C3-C4 3°,0.003
4,C1-C2-C3-C4 109°,0.019
5,C1-C2-C3-C4 5°,0.131